Calculated electron affinities of radicals (isolated molecules, 298.15 K, ±0.6 kcal/mol):

radical,anion,electron affinity (kcal/mol)
[O]P(=O)(O)Cc1ccc(C(F)(F)F)cc1,O=P([O-])(O)Cc1ccc(C(F)(F)F)cc1,106.4